Deprotonation enthalpies of CC(C)C=CCN (calculated, isolated molecules, 298.15 K, machine-learned potential, ±0.019 eV)

ion formed	atom	deprotonation enthalpy (eV)
CC(C)C=CC[NH-]	N	17.093